Conformers, calculated (isolated molecules, atoms numbered as in the SMILES, hydrogens last, ±0.1 kcal/mol):

**C/N=C(\C[C@@H]1CO1)c1ccc(C(F)(F)F)cc1**

conformer: shape | relative energy (kcal/mol)
1: N2-C3-C4-C5 -85°; C3-C4-C5-C6 14°; N2-C3-C8-C9 -20°; C10-C11-C12-F13 -85° | 0.00
2: N2-C3-C4-C5 -85°; C3-C4-C5-C6 14°; N2-C3-C8-C9 159°; C10-C11-C12-F13 59° | 0.08
3: N2-C3-C4-C5 88°; C3-C4-C5-C6 159°; N2-C3-C8-C9 -160°; C10-C11-C12-F13 8° | 0.15
4: N2-C3-C4-C5 -102°; C3-C4-C5-C6 147°; N2-C3-C8-C9 7°; C10-C11-C12-F13 115° | 0.43
5: N2-C3-C4-C5 -94°; C3-C4-C5-C6 -95°; N2-C3-C8-C9 23°; C10-C11-C12-F13 148° | 0.84

**C/N=C(/C[C@@H]1CO1)c1ccncc1**

1: N2-C3-C4-C5 73°; C3-C4-C5-C6 149°; N2-C3-C8-C9 55° | 0.00
2: N2-C3-C4-C5 -107°; C3-C4-C5-C6 -88°; N2-C3-C8-C9 66° | 0.45
3: N2-C3-C4-C5 -88°; C3-C4-C5-C6 43°; N2-C3-C8-C9 73° | 0.62
4: N2-C3-C4-C5 94°; C3-C4-C5-C6 144°; N2-C3-C8-C9 102° | 0.94
5: N2-C3-C4-C5 112°; C3-C4-C5-C6 -92°; N2-C3-C8-C9 119° | 0.95

**C/N=C(\C[C@@H]1CO1)c1ccncc1**

1: N2-C3-C4-C5 -86°; C3-C4-C5-C6 16°; N2-C3-C8-C9 -16° | 0.00
2: N2-C3-C4-C5 88°; C3-C4-C5-C6 159°; N2-C3-C8-C9 19° | 0.15
3: N2-C3-C4-C5 -94°; C3-C4-C5-C6 -94°; N2-C3-C8-C9 23° | 0.61
4: N2-C3-C4-C5 97°; C3-C4-C5-C6 -106°; N2-C3-C8-C9 -175° | 0.61

**C/N=C(/CC=O)C(=O)OC**

1: N2-C3-C4-C5 123°; C3-C4-C5-O6 2°; N2-C3-C7-O8 -29°; C3-C7-O9-C10 177° | 0.00
2: N2-C3-C4-C5 125°; C3-C4-C5-O6 3°; N2-C3-C7-O8 136°; C3-C7-O9-C10 -175° | 0.29
3: N2-C3-C4-C5 98°; C3-C4-C5-O6 142°; N2-C3-C7-O8 43°; C3-C7-O9-C10 -179° | 1.11
4: N2-C3-C4-C5 105°; C3-C4-C5-O6 125°; N2-C3-C7-O8 -75°; C3-C7-O9-C10 177° | 2.09

**C/N=C(\CC=O)C(N)=O**

1: N2-C3-C4-C5 70°; C3-C4-C5-O6 -6°; N2-C3-C7-N8 1°; C3-C7-N8-H16 -176° | 0.00
2: N2-C3-C4-C5 93°; C3-C4-C5-O6 -111°; N2-C3-C7-N8 8°; C3-C7-N8-H16 -175° | 0.12
3: N2-C3-C4-C5 81°; C3-C4-C5-O6 -11°; N2-C3-C7-N8 1°; C3-C7-N8-H16 -177° | 0.34
4: N2-C3-C4-C5 -130°; C3-C4-C5-O6 -160°; N2-C3-C7-N8 -2°; C3-C7-N8-H16 1° | 2.07

**C/N=C(\CC=O)C1CCC1**

1: N2-C3-C4-C5 -81°; C3-C4-C5-O6 4°; N2-C3-C7-C8 7° | 0.00
2: N2-C3-C4-C5 87°; C3-C4-C5-O6 -118°; N2-C3-C7-C8 4° | 0.06
3: N2-C3-C4-C5 -86°; C3-C4-C5-O6 119°; N2-C3-C7-C8 -1° | 0.45
4: N2-C3-C4-C5 94°; C3-C4-C5-O6 109°; N2-C3-C7-C8 98° | 0.68
5: N2-C3-C4-C5 -80°; C3-C4-C5-O6 123°; N2-C3-C7-C8 135° | 0.95